Distorted molecules, computed positions (Å) and forces (eV/Å, ±0.009). Atoms in the order of the SMILES, hydrogens last

CC#CCC(=C=O)C#N

Energy above the relaxed shape: 4.819 eV

atom x y z Fx Fy Fz
C1 1.332 -0.453 2.620 -4.193 2.543 3.587
C2 0.832 -0.606 1.359 -3.171 -0.612 -8.552
C3 0.408 -0.679 0.161 0.474 -0.391 4.227
C4 -0.227 -0.881 -1.181 7.887 9.133 -0.535
C5 -0.822 0.542 -1.721 -8.014 -9.076 13.387
C6 -0.482 1.313 -2.520 7.343 9.600 -13.351
O7 0.058 1.892 -3.446 -2.134 -1.253 3.142
C8 -2.113 1.017 -0.893 21.153 -3.317 -11.910
N9 -3.024 1.091 -0.409 -18.559 1.951 10.102
H10 2.259 -0.147 2.674 5.158 0.624 0.186
H11 1.031 -1.187 3.300 0.193 -1.669 0.805
H12 0.851 0.457 3.174 0.215 -1.086 -1.227
H13 0.705 -0.881 -1.903 -1.665 -0.719 1.126
H14 -0.778 -1.619 -1.367 -4.688 -5.726 -0.989

SC1CCCC1

Energy above the relaxed shape: 0.598 eV

atom x y z Fx Fy Fz
S1 -1.716 -1.477 0.317 -0.124 -0.116 -0.066
C2 0.066 -1.091 0.299 -0.262 0.263 1.088
C3 0.428 -0.624 -1.111 0.111 0.243 0.429
C4 -0.019 0.846 -1.164 0.069 -0.157 0.313
C5 -0.057 1.330 0.306 -0.279 -0.291 1.010
C6 0.355 0.128 1.265 4.422 0.167 -8.953
H7 -1.830 -1.637 1.641 -0.004 -0.006 -0.022
H8 0.613 -1.983 0.595 -0.005 -0.027 -0.031
H9 -0.019 -1.238 -1.892 -0.028 -0.038 0.064
H10 1.512 -0.695 -1.217 0.015 0.003 -0.011
H11 -1.008 0.926 -1.612 0.004 0.000 0.044
H12 0.658 1.441 -1.774 0.010 0.013 0.032
H13 0.579 2.198 0.470 0.016 -0.028 0.032
H14 -1.070 1.611 0.582 -0.075 0.183 -0.123
H15 -0.039 0.104 2.138 -2.603 -0.181 5.572
H16 1.495 0.156 1.272 -1.267 -0.028 0.623

CC#C/C=C\[C@@H]1C[C@@H]1c1ccc(F)cc1

Energy above the relaxed shape: 0.481 eV

atom x y z Fx Fy Fz
C1 4.339 0.955 -3.098 -0.046 -1.147 -0.950
C2 3.245 1.310 -2.201 -0.218 -0.044 -0.015
C3 2.320 1.596 -1.469 0.844 -0.384 -0.558
C4 1.297 1.941 -0.572 -2.632 -2.735 -0.814
C5 0.103 1.243 -0.449 1.782 1.067 -0.586
C6 -0.243 0.047 -1.226 0.510 -0.015 -0.339
C7 -1.683 -0.228 -1.601 -0.512 1.502 2.317
C8 -0.999 -1.075 -0.546 -0.321 -0.136 -1.187
C9 -1.358 -1.044 0.876 0.276 0.704 1.634
C10 -2.672 -0.821 1.344 0.315 -0.563 -1.889
C11 -2.993 -0.782 2.662 1.835 0.099 2.248
C12 -1.919 -0.866 3.616 -0.760 -0.500 -2.243
F13 -2.214 -0.833 4.900 -0.211 0.147 0.915
C14 -0.606 -1.078 3.222 -1.584 0.563 -1.641
C15 -0.330 -1.125 1.836 -1.422 -0.128 0.499
H16 5.299 1.040 -2.598 0.070 -0.039 0.077
H17 4.247 -0.110 -3.502 0.024 1.363 0.710
H18 4.373 1.603 -3.985 -0.104 -0.063 0.312
H19 1.438 2.777 -0.002 0.290 1.989 1.429
H20 -0.630 1.632 0.238 -0.112 -0.016 0.210
H21 0.504 -0.269 -1.961 -0.233 0.170 0.400
H22 -2.400 0.537 -1.179 0.764 -1.024 -0.761
H23 -1.907 -0.633 -2.546 -0.218 -0.363 -0.844
H24 -0.697 -2.034 -0.925 0.083 -0.363 0.057
H25 -3.446 -0.766 0.584 -0.041 0.089 0.199
H26 -3.986 -0.669 3.032 -0.534 0.103 0.072
H27 0.124 -1.103 3.964 1.249 -0.189 0.925
H28 0.662 -1.247 1.490 0.909 -0.087 -0.174

N#CC/C=C(/c1ccc(C#N)cc1)C1CC1

Energy above the relaxed shape: 1.478 eV

atom x y z Fx Fy Fz
N1 2.422 0.106 -4.243 -0.152 0.000 -0.576
C2 2.572 0.057 -3.103 0.286 0.073 0.618
C3 2.774 0.010 -1.651 0.205 2.419 -0.723
C4 1.637 0.644 -0.910 0.574 -1.161 -0.686
C5 0.844 -0.150 -0.214 -3.273 2.753 1.847
C6 -0.365 0.546 0.545 1.633 0.611 -2.638
C7 -1.017 1.702 0.012 3.834 -2.613 -3.248
C8 -2.009 2.246 0.662 -4.544 4.105 0.849
C9 -2.499 1.797 1.900 1.381 -0.873 0.734
C10 -3.511 2.528 2.628 3.527 -2.718 -2.658
N11 -4.347 3.049 3.166 -3.284 2.208 2.242
C12 -1.815 0.675 2.456 -2.442 1.544 1.413
C13 -0.811 0.094 1.733 1.267 -3.308 2.551
C14 0.964 -1.559 -0.004 -0.906 -4.322 -0.166
C15 0.906 -2.587 -1.181 -3.387 4.628 -0.468
C16 -0.336 -2.508 -0.249 2.046 1.175 -0.458
H17 3.664 0.577 -1.394 0.351 0.052 -0.289
H18 2.953 -0.969 -1.370 0.123 -1.931 0.620
H19 1.497 1.699 -1.002 -0.117 0.397 0.027
H20 -0.724 2.026 -1.038 -0.443 -0.199 1.639
H21 -2.540 3.157 0.208 0.840 -1.463 0.703
H22 -2.124 0.317 3.482 0.504 0.299 -1.441
H23 -0.337 -0.827 2.238 -0.603 1.512 -1.088
H24 1.574 -1.903 0.857 -0.432 0.337 -0.616
H25 0.750 -2.099 -2.202 0.287 -0.784 1.515
H26 1.505 -3.394 -1.198 1.821 -2.591 0.236
H27 -1.247 -1.976 -0.591 0.848 -0.513 0.122
H28 -0.486 -3.343 0.432 0.053 0.361 -0.063

Cc1ccc(CO[SiH2]C(C)(C)C)cc1

Energy above the relaxed shape: 11.705 eV

atom x y z Fx Fy Fz
C1 -1.115 -0.573 -4.079 -6.203 4.065 0.412
C2 -0.215 -0.330 -3.016 -6.403 13.949 -3.833
C3 -0.036 1.244 -2.546 -2.424 -4.542 -2.277
C4 0.796 1.446 -1.549 -2.977 4.436 -3.091
C5 1.602 0.523 -1.099 3.768 10.691 7.971
C6 2.413 0.922 0.082 2.386 0.350 -0.967
O7 2.270 0.111 1.228 -3.148 2.281 2.494
Si8 0.985 0.773 2.310 -0.049 -0.147 -1.848
C9 -0.749 -0.314 2.217 5.877 3.237 -0.469
C10 -0.200 -1.769 2.345 -7.534 1.486 -2.259
C11 -1.359 -0.013 0.918 0.690 0.637 -4.355
C12 -1.635 0.347 3.346 3.341 -14.243 -1.429
C13 1.455 -0.619 -1.322 -1.161 -16.338 -6.751
C14 0.602 -0.997 -2.486 8.631 -11.430 6.910
H15 -1.269 0.403 -4.846 0.230 -2.775 2.238
H16 -2.246 -0.917 -3.550 2.831 1.449 -1.628
H17 -0.916 -1.384 -4.598 1.256 -3.751 -2.752
H18 -0.667 1.978 -3.000 -0.248 0.357 -0.087
H19 0.845 2.439 -1.264 0.487 1.815 1.018
H20 3.379 0.650 -0.176 2.321 -0.622 -0.898
H21 2.609 2.028 0.078 -1.268 -0.538 1.227
H22 1.421 0.514 3.709 0.249 0.384 -0.158
H23 0.759 2.458 1.855 0.414 -2.556 0.831
H24 -1.377 -2.192 2.341 2.855 -0.362 0.072
H25 0.155 -1.957 3.268 1.792 -0.952 2.695
H26 0.238 -2.099 1.426 0.680 -0.200 0.009
H27 -1.467 1.154 0.726 -0.397 -2.514 0.529
H28 -0.806 -0.405 -0.195 -1.271 0.880 3.554
H29 -2.261 -0.606 1.005 -1.130 0.448 -0.912
H30 -1.061 0.010 4.083 1.979 -0.393 4.211
H31 -2.298 -0.399 3.258 -4.393 -1.178 0.211
H32 -1.633 1.204 3.213 -1.402 14.120 -2.015
H33 2.140 -1.430 -1.064 -0.373 0.366 0.712
H34 0.555 -2.123 -2.770 0.595 1.590 0.632

CC(C)[C@@H]1CN1C(=O)O

Energy above the relaxed shape: 1.335 eV

atom x y z Fx Fy Fz
C1 0.526 -1.228 -1.511 1.292 0.507 3.580
C2 0.079 -1.166 0.022 -0.850 1.356 -1.661
C3 1.032 -1.862 0.912 -1.560 -4.373 2.402
C4 0.055 0.270 0.497 -2.269 0.546 -1.269
C5 -1.038 0.735 1.447 4.962 4.440 -3.905
N6 -1.153 1.093 -0.010 1.100 -2.230 1.366
C7 -0.996 2.391 -0.430 0.772 -1.839 -0.993
O8 -1.455 3.346 0.115 0.154 0.997 -0.339
O9 -0.303 2.352 -1.672 -1.228 2.965 1.783
H10 -0.094 -0.596 -2.068 -0.834 0.665 -1.068
H11 0.542 -2.246 -1.780 -0.173 -1.071 -0.747
H12 1.569 -0.859 -1.494 -0.438 -0.061 -0.430
H13 -0.985 -1.545 0.085 1.214 0.096 0.151
H14 0.620 -1.889 2.031 1.042 0.246 -2.236
H15 2.069 -1.614 0.913 0.528 0.875 -0.169
H16 1.036 -2.989 0.611 0.025 1.683 0.568
H17 1.017 0.759 0.411 -0.082 0.346 0.384
H18 -1.627 0.042 1.786 -3.480 -3.315 1.951
H19 -0.710 1.609 1.980 -0.496 -0.070 0.886
H20 -0.319 3.344 -1.854 0.320 -1.760 -0.251

COC(=O)[C@@H](CCc1ccccc1)C(=O)O

Energy above the relaxed shape: 0.525 eV

atom x y z Fx Fy Fz
C1 -1.775 1.638 -3.420 1.074 -0.507 -1.593
O2 -1.138 1.118 -2.292 1.137 -1.343 1.157
C3 -0.735 -0.204 -2.385 -1.190 1.863 0.024
O4 -0.976 -0.855 -3.356 0.297 -0.535 -0.265
C5 -0.142 -0.672 -1.087 -0.677 -0.571 -0.185
C6 -1.258 -0.960 -0.076 0.103 -2.609 -0.057
C7 -0.703 -1.353 1.318 -0.740 2.011 0.489
C8 0.163 -0.220 1.889 0.485 -2.671 -1.046
C9 -0.398 0.936 2.288 0.527 2.744 0.951
C10 0.422 1.997 2.767 -0.676 -1.522 -0.425
C11 1.774 1.765 2.850 0.712 3.196 0.561
C12 2.340 0.622 2.385 2.129 -1.496 0.572
C13 1.565 -0.407 1.928 -1.567 0.301 0.132
C14 0.692 -1.886 -1.397 -0.185 -0.388 0.729
O15 0.440 -3.020 -1.080 -0.070 0.140 -0.173
O16 1.813 -1.539 -2.026 0.241 0.248 -0.364
H17 -1.091 1.598 -4.308 -0.731 -0.177 0.652
H18 -1.954 2.653 -3.211 -0.360 1.204 0.345
H19 -2.689 1.115 -3.614 -0.446 -0.275 -0.290
H20 0.494 0.083 -0.681 0.519 0.651 0.129
H21 -1.897 -0.115 0.015 -0.434 0.744 0.046
H22 -1.879 -1.846 -0.433 0.704 1.161 0.200
H23 -1.565 -1.509 1.984 0.192 0.052 -0.197
H24 -0.145 -2.249 1.330 0.536 -0.998 -0.393
H25 -1.446 1.124 2.263 -0.710 -0.205 -0.144
H26 -0.008 2.922 3.077 -0.185 0.383 0.176
H27 2.431 2.603 3.210 -0.680 -1.045 -0.278
H28 3.418 0.447 2.553 -0.642 0.255 -0.385
H29 1.953 -1.369 1.688 0.382 -0.405 -0.303
H30 2.247 -2.364 -2.257 0.254 -0.204 -0.067